Computed bonds broken and formed (isolated molecules, 298.15 K, bond dissociation enthalpies in kcal/mol, ±0.6 kcal/mol)

C#CC=CNC(C=C)NC(C)=O + O (water) → CC(=O)NO + C#CC=CNCC=C: ΔH 46.9 kcal/mol
  broken: N-C in C#CC=CNC(C=C)NC(C)=O 75.4, O-H in O (water) 118.6
  formed: N-O in CC(=O)NO 70.3, C-H in C#CC=CNCC=C 76.8